Reaction enthalpies from bond strengths (computed, gas phase, 298.15 K, bond dissociation enthalpies in kJ/mol, from a machine-learned potential, ±2 kJ/mol):

CC(C)(C)CC(C1CCCN1)C(C)(C)C + S → CC(C)(C)S + CC(C1CCCN1)C(C)(C)C
Broken: C-C in CC(C)(C)CC(C1CCCN1)C(C)(C)C 335, S-H in S 380
Formed: C-S in CC(C)(C)S 305, C-H in CC(C1CCCN1)C(C)(C)C 418
ΔH = 715 - 723 = -8 kJ/mol

CC(C)(C)CCc1c[nH]nn1 + F → Fc1c[nH]nn1 + CCC(C)(C)C
Broken: C-C in CC(C)(C)CCc1c[nH]nn1 463, F-H in F 570
Formed: C-F in Fc1c[nH]nn1 540, C-H in CCC(C)(C)C 421
ΔH = 1033 - 961 = 72 kJ/mol